Heats of reaction (computed, isolated molecules, 298.15 K, ±2 kJ/mol)

reaction	type	ΔH (kJ/mol)
CC(CBr)C(C)(C)C + ClCl (chlorine) → CC(C)(C)C(C)(Cl)CBr + Cl (hydrogen chloride)	chlorination of a saturated carbon	-122.9
CC(CBr)C(C)(C)C + Cl (hydrogen chloride) → CC(CCl)C(C)(C)C + Br (hydrogen bromide)	exchange of bromine for chlorine	9.3
CC(CBr)C(C)(C)C + C (methane) → CC (ethane) + CC(C)(C)CCBr	exchange of groups with methane	8.8
CC(CBr)C(C)(C)C + C (methane) → CC(C)C (isobutane) + CC(C)CBr	exchange of groups with methane	7.1
CC(CBr)C(C)(C)C + N (ammonia) → CC(CN)C(C)(C)C + Br (hydrogen bromide)	exchange of bromine for amino	26.3
CC(CBr)C(C)(C)C → C=C(C)C(C)(C)C + Br (hydrogen bromide)	loss of hydrogen bromide	60.7
CC(CBr)C(C)(C)C + ClCl (chlorine) → CC(C(Cl)Br)C(C)(C)C + Cl (hydrogen chloride)	chlorination of a saturated carbon	-105.7
O=C1C=C(Cl)C(=O)O1 + O (water) → O=C1CC(O)(Cl)C(=O)O1	addition of water to the C=C bond	-50.1
O=C1C=C(Cl)C(=O)O1 + BrBr (bromine) → O=C1OC(=O)C(Cl)(Br)C1Br	addition of bromine to the C=C bond	-48.5
O=C1C=C(Cl)C(=O)O1 + [H][H] (hydrogen) → O=C1CC(Cl)C(=O)O1	hydrogenation of the C=C bond	-111.0
O=C1C=C(Cl)C(=O)O1 + Br (hydrogen bromide) → O=C1OC(=O)C(Br)C1Cl	addition of hydrogen bromide to the C=C bond	-34.4
O=C1C=C(Cl)C(=O)O1 + Cl (hydrogen chloride) → O=C1CC(Cl)(Cl)C(=O)O1	addition of hydrogen chloride to the C=C bond	-25.0
O=C1C=C(Cl)C(=O)O1 + Br (hydrogen bromide) → O=C1CC(Cl)(Br)C(=O)O1	addition of hydrogen bromide to the C=C bond	-33.6
O=C1C=C(Cl)C(=O)O1 + O (water) → O=C1OC(=O)C(Cl)C1O	addition of water to the C=C bond	-19.3
O=C1C=C(Cl)C(=O)O1 + Cl (hydrogen chloride) → O=C1OC(=O)C(Cl)C1Cl	addition of hydrogen chloride to the C=C bond	-22.5
CC(N)(O)c1ccc(F)cc1 → C=C(N)c1ccc(F)cc1 + O (water)	loss of water	47.3
CC(N)(O)c1ccc(F)cc1 + ClCl (chlorine) → CC(N)(O)c1ccc(F)c(Cl)c1 + Cl (hydrogen chloride)	chlorination of the aromatic ring	-112.1
CC(N)(O)c1ccc(F)cc1 + ClCl (chlorine) → CC(N)(O)c1ccc(F)cc1Cl + Cl (hydrogen chloride)	chlorination of the aromatic ring	-110.4
CC(N)(O)c1ccc(F)cc1 + O[N+](=O)[O-] (nitric acid) → CC(N)(O)c1ccc(F)c([N+](=O)[O-])c1 + O (water)	nitration of the aromatic ring with nitric acid	-98.2
CC(N)(O)c1ccc(F)cc1 + O[N+](=O)[O-] (nitric acid) → CC(N)(O)c1ccc(F)cc1[N+](=O)[O-] + O (water)	nitration of the aromatic ring with nitric acid	-103.0
CC(N)(O)c1ccc(F)cc1 + ClCl (chlorine) → NC(O)(CCl)c1ccc(F)cc1 + Cl (hydrogen chloride)	chlorination of a saturated carbon	-117.2
CC(N)(O)c1ccc(F)cc1 + C (methane) → CC(N)O + Cc1ccc(F)cc1	exchange of groups with methane	26.5
O=C(O)C=C(O)CCl + [H][H] (hydrogen) → O=C(O)CC(O)CCl	hydrogenation of the C=C bond	-72.1
O=C(O)C=C(O)CCl + C=CC=C (1,3-butadiene) → O=C(O)C1CC=CCC1(O)CCl	Diels-Alder reaction with 1,3-butadiene	-122.4
O=C(O)C=C(O)CCl + Br (hydrogen bromide) → O=C(O)CC(O)(Br)CCl	addition of hydrogen bromide to the C=C bond	-36.7
O=C(O)C=C(O)CCl + ClCl (chlorine) → O=C(O)C=C(O)C(Cl)Cl + Cl (hydrogen chloride)	chlorination of a saturated carbon	-96.8
O=C(O)C=C(O)CCl + O (water) → O=C(O)C=C(O)CO + Cl (hydrogen chloride)	exchange of chlorine for hydroxyl	18.5
O=C(O)C=C(O)CCl → C=C(O)CCl + O=C=O (carbon dioxide)	loss of carbon dioxide	15.8
O=C(O)C=C(O)CCl + C (methane) → C=C(O)CCl + CC(=O)O (acetic acid)	exchange of groups with methane	53.8
O=C(O)C=C(O)CCl + BrBr (bromine) → O=C(O)C(Br)C(O)(Br)CCl	addition of bromine to the C=C bond	-51.3